## Proton affinities, computed (isolated molecules, 298.15 K, ±0.02 eV)

### O=[N+]([O-])OC1CCCO1

ion formed: atom; proton affinity (eV)
O=[N+]([O-])OC1CCC[OH+]1: O; 8.146

### OC1CC(Br)CO1

[OH2+]C1CC(Br)CO1: O; 8.456
OC1CC(Br)C[OH+]1: O; 8.396

### OC1CC(Cc2ccccc2)CO1

[OH2+]C1CC(Cc2ccccc2)CO1: O; 8.878
OC1CC(Cc2ccccc2)C[OH+]1: O; 8.876

### OC1CC(Cl)CO1

[OH2+]C1CC(Cl)CO1: O; 8.439
OC1CC(Cl)C[OH+]1: O; 8.379

### OC1CC(F)CO1

[OH2+]C1CC(F)CO1: O; 8.430
OC1CC(F)C[OH+]1: O; 8.370

### OC1CC(S)CO1

[OH2+]C1CC(S)CO1: O; 8.596
OC1CC([SH2+])CO1: S; 8.480

### OC1CC(c2ccccc2)CO1

OC1CC(c2ccccc2)C[OH+]1: O; 8.626

### OC1COC(Cc2ccccc2)C1

OC1C[OH+]C(Cc2ccccc2)C1: O; 8.920
[OH2+]C1COC(Cc2ccccc2)C1: O; 8.791